A molecule relaxed and distorted, calculated positions (Å). Atoms in the order of the SMILES, hydrogens last

# CP(C)C(CC=O)CC=O

3.241 eV higher:
Positions:
C1 2.080 -1.048 -1.381
P2 0.825 -1.447 -0.189
C3 1.871 -1.245 1.399
C4 -0.188 0.008 0.016
C5 -1.055 0.038 1.422
C6 -1.949 1.302 1.284
O7 -3.028 1.266 1.245
C8 -1.089 0.231 -1.241
C9 -1.516 1.579 -1.563
O10 -0.889 2.577 -1.042
H11 1.482 -1.047 -2.242
H12 2.720 -1.831 -1.470
H13 2.466 -0.082 -1.100
H14 1.336 -1.494 2.321
H15 2.748 -1.930 1.302
H16 2.169 -0.192 1.572
H17 0.451 0.879 -0.036
H18 -1.615 -0.823 1.369
H19 -0.365 0.132 2.209
H20 -1.241 2.214 1.648
H21 -0.671 -0.168 -2.028
H22 -1.973 -0.199 -1.041
H23 -2.080 1.718 -2.404

Relaxed:
Positions:
C1 1.959 -1.051 -1.362
P2 0.763 -1.526 -0.048
C3 1.867 -1.286 1.400
C4 -0.214 0.051 0.039
C5 -1.048 0.071 1.333
C6 -1.912 1.301 1.412
O7 -3.101 1.289 1.196
C8 -1.112 0.180 -1.190
C9 -1.402 1.600 -1.598
O10 -0.894 2.572 -1.094
H11 1.474 -1.029 -2.336
H12 2.743 -1.806 -1.406
H13 2.414 -0.080 -1.166
H14 1.338 -1.496 2.328
H15 2.692 -1.994 1.326
H16 2.275 -0.273 1.438
H17 0.486 0.891 0.050
H18 -1.697 -0.806 1.370
H19 -0.382 0.061 2.197
H20 -1.394 2.244 1.651
H21 -0.672 -0.295 -2.074
H22 -2.069 -0.329 -1.037
H23 -2.117 1.712 -2.431